Electron affinities of radicals (calculated, gas phase, 298.15 K, from a machine-learned potential, ±2 kJ/mol):

radical: anion; electron affinity (kJ/mol)
CC(C)(C)c1ccc([S])cc1: CC(C)(C)c1ccc([S-])cc1; 223
CC(C)c1ccc(C([O])=O)cc1: CC(C)c1ccc(C(=O)[O-])cc1; 344
CC(C)(C)c1ccc(P([O])(=O)O)cc1: CC(C)(C)c1ccc(P(=O)([O-])O)cc1; 417